Computed bonds broken and formed (gas phase, 298.15 K, bond dissociation enthalpies in kcal/mol, ±0.5 kcal/mol)

CCC(=O)NCC(=O)O + hydrogen chloride (Cl) -> O=C(O)CNCl + propanal (CCC=O)
Broken: N-C in CCC(=O)NCC(=O)O 96.6, Cl-H in hydrogen chloride (Cl) 103.0
Formed: N-Cl in O=C(O)CNCl 58.9, C-H in propanal (CCC=O) 89.3
ΔH = 199.6 - 148.2 = 51.4 kcal/mol